# Computed proton affinities (isolated molecules, 298.15 K, from a machine-learned potential, ±2 kJ/mol)

## SC1COC(C2CC2)C1

{"ion_formed": "SC1C[OH+]C(C2CC2)C1", "atom": "O", "proton_affinity_kj_per_mol": 843.4}
{"ion_formed": "[SH2+]C1COC(C2CC2)C1", "atom": "S", "proton_affinity_kj_per_mol": 812.9}

## SC1COC(Cl)C1

{"ion_formed": "[SH2+]C1COC(Cl)C1", "atom": "S", "proton_affinity_kj_per_mol": 788.7}
{"ion_formed": "SC1C[OH+]C(Cl)C1", "atom": "O", "proton_affinity_kj_per_mol": 773.0}

## SC1COC(S)C1

{"ion_formed": "SC1C[OH+]C(S)C1", "atom": "O", "proton_affinity_kj_per_mol": 805.8}
{"ion_formed": "SC1CC([SH2+])CO1", "atom": "S", "proton_affinity_kj_per_mol": 792.5}

## [N-]=[N+]=NC1CCCO1

{"ion_formed": "[N-]=[N+]=NC1CCC[OH+]1", "atom": "O", "proton_affinity_kj_per_mol": 806.6}

## C#COC(=O)CC(=O)O

{"ion_formed": "C#COC(=O)CC(O)=[OH+]", "atom": "O", "proton_affinity_kj_per_mol": 813.3}
{"ion_formed": "C#COC(=[OH+])CC(=O)O", "atom": "O", "proton_affinity_kj_per_mol": 811.1}

## C=COC(=O)CC(=O)O

{"ion_formed": "C=COC(=[OH+])CC(=O)O", "atom": "O", "proton_affinity_kj_per_mol": 850.8}